Vibrations, computed (isolated molecules, harmonic)

**CO[C@@](O)(CO)CS, C4H10O3S**

Vibrational wavenumbers, cm⁻¹: 83, 97, 124, 188, 208, 222, 287, 311, 344, 391, 435, 452, 553, 589, 612, 718, 808, 815, 929, 950, 1074, 1090, 1110, 1124, 1179, 1188, 1222, 1239, 1288, 1294, 1392, 1412, 1441, 1470, 1474, 1506, 1514, 1524, 2708, 3033, 3045, 3090, 3112, 3120, 3149, 3153, 3694, 3817
Zero-point energy: 386 kJ/mol
Entropy at 298.15 K (vibrations below 60 cm^-1 counted as 60): 402.1 J/(mol K)
Rotational constants (GHz): 2.058, 1.342, 0.976

**CO[C@@](O)(CO)Cc1ccco1, C8H12O4**

Vibrational wavenumbers, cm⁻¹: 34, 73, 89, 133, 135, 188, 212, 245, 284, 339, 364, 388, 409, 442, 536, 595, 610, 629, 687, 744, 766, 787, 822, 867, 877, 902, 928, 959, 1026, 1051, 1085, 1100, 1112, 1120, 1148, 1184, 1189, 1212, 1243, 1262, 1269, 1305, 1357, 1366, 1411, 1426, 1454, 1469, 1480, 1502, 1512, 1527, 1550, 1643, 3040, 3061, 3068, 3115, 3120, 3128, 3146, 3255, 3268, 3293, 3759, 3810
Zero-point energy: 521 kJ/mol
Entropy at 298.15 K (vibrations below 60 cm^-1 counted as 60): 449.0 J/(mol K)
Rotational constants (GHz): 1.627, 0.638, 0.562

**CO[C@@](O)(CO)NC(C)=O, C5H11NO4**

Vibrational wavenumbers, cm⁻¹: 38, 76, 88, 114, 125, 180, 213, 270, 291, 356, 379, 411, 453, 520, 528, 581, 646, 651, 671, 735, 839, 895, 997, 1033, 1062, 1071, 1096, 1104, 1179, 1184, 1199, 1238, 1244, 1299, 1383, 1408, 1425, 1473, 1477, 1482, 1503, 1505, 1509, 1516, 1574, 1713, 3035, 3061, 3068, 3111, 3144, 3148, 3156, 3157, 3495, 3622, 3817
Zero-point energy: 458 kJ/mol
Entropy at 298.15 K (vibrations below 60 cm^-1 counted as 60): 437.1 J/(mol K)
Rotational constants (GHz): 1.792, 1.034, 0.874

**CO[C@@](O)(CO)OC(C)=O, C5H10O5**

Vibrational wavenumbers, cm⁻¹: 44, 88, 97, 109, 140, 187, 207, 248, 322, 336, 368, 425, 473, 505, 565, 618, 646, 675, 754, 813, 892, 964, 1022, 1041, 1070, 1075, 1120, 1180, 1187, 1205, 1241, 1269, 1329, 1378, 1416, 1442, 1461, 1479, 1488, 1489, 1503, 1505, 1524, 1772, 3056, 3067, 3069, 3136, 3144, 3150, 3167, 3183, 3671, 3706
Zero-point energy: 425 kJ/mol
Entropy at 298.15 K (vibrations below 60 cm^-1 counted as 60): 432.3 J/(mol K)
Rotational constants (GHz): 1.673, 1.241, 0.837

**CO[C@@](O)(CO)P(C)C, C5H13O3P**

Vibrational wavenumbers, cm⁻¹: 60, 121, 130, 172, 183, 212, 226, 250, 260, 264, 276, 329, 384, 399, 432, 461, 540, 617, 692, 723, 741, 840, 874, 906, 912, 968, 982, 1060, 1096, 1115, 1182, 1190, 1218, 1256, 1313, 1328, 1344, 1392, 1438, 1465, 1473, 1475, 1479, 1490, 1506, 1508, 1521, 3022, 3033, 3043, 3050, 3098, 3121, 3129, 3132, 3145, 3149, 3149, 3732, 3800
Zero-point energy: 487 kJ/mol
Entropy at 298.15 K (vibrations below 60 cm^-1 counted as 60): 436.5 J/(mol K)
Rotational constants (GHz): 1.765, 1.193, 0.886

**CO[C@@](O)(CO)[S@@](C)=O, C4H10O4S**

Vibrational wavenumbers, cm⁻¹: 73, 85, 147, 171, 181, 208, 252, 258, 289, 319, 367, 377, 423, 488, 531, 598, 690, 718, 755, 897, 950, 968, 1020, 1055, 1070, 1108, 1150, 1180, 1191, 1231, 1265, 1329, 1363, 1412, 1457, 1463, 1470, 1484, 1499, 1510, 1520, 3045, 3050, 3055, 3115, 3130, 3162, 3166, 3175, 3633, 3686
Zero-point energy: 399 kJ/mol
Entropy at 298.15 K (vibrations below 60 cm^-1 counted as 60): 420.5 J/(mol K)
Rotational constants (GHz): 1.757, 1.357, 0.952